**Calculated geometry (isolated molecules, Å, at the energy minimum)**

25
C11H12OS
H -2.019 0.412 -3.192
C 0.940 -0.409 0.777
C -0.876 0.300 -0.672
H 3.123 -0.117 2.496
H -3.646 -0.242 -2.703
C 0.054 1.006 -1.444
C -2.322 0.288 -0.999
H 1.968 -2.508 4.032
C -0.413 -0.403 0.435
C 1.852 0.301 -0.003
H 2.904 0.310 0.242
C -2.990 1.529 -1.537
S 3.231 -2.106 3.833
H -3.991 1.744 -1.196
C 1.401 1.006 -1.113
H -1.101 -0.961 1.056
H -2.361 2.394 -1.683
O 0.540 -1.806 2.634
H 3.398 -1.542 1.506
H -0.274 1.563 -2.312
C 2.829 -1.157 2.353
C -2.785 0.349 -2.433
C 1.353 -1.186 1.983
H 2.104 1.556 -1.723
H -2.919 -0.321 -0.335

Structure: O=C(CS)c1cccc(C2CC2)c1

31
C15H14OS
H -2.676 -1.361 1.199
C -0.622 -2.661 -1.796
H -2.503 -2.834 -2.820
C -2.744 -2.092 -0.820
O 1.219 4.187 -0.551
C -0.763 3.002 -1.081
C 0.005 -1.360 1.716
C 2.984 1.023 1.546
C 0.869 -0.152 1.438
C 2.453 2.078 0.823
C 0.018 -2.294 -0.620
H -0.687 0.862 0.390
H -1.048 3.975 -1.473
C -2.098 -1.728 0.360
H 0.631 -2.163 2.110
C 0.342 0.920 0.718
C 0.585 3.161 -0.409
C -2.007 -2.557 -1.901
H -1.533 2.657 -0.394
H -0.544 0.749 -1.866
C -0.714 -1.822 0.473
H -3.819 -2.007 -0.893
C 2.197 -0.089 1.848
H -0.729 -1.121 2.489
H 3.047 2.942 0.563
H 4.015 1.053 1.866
S -0.680 1.904 -2.528
H 1.096 -2.359 -0.548
H 2.624 -0.918 2.397
C 1.122 2.027 0.399
H -0.041 -3.025 -2.632

Structure: O=C(CS)c1cccc(Cc2ccccc2)c1